# Geometry (computed, isolated molecules, Å, at the energy minimum)

## CP(C)[C@@H]1C=C[C@H]([N+](=O)[O-])C=C1, C8H12NO2P

Rotational constants (GHz): 1.516, 0.553, 0.521

24
CP(C)[C@@H]1C=C[C@H]([N+](=O)[O-])C=C1
C -3.0488 -0.3187 -0.3227
P -1.6419 0.3661 -1.2876
C -1.1016 1.6924 -0.1454
C -0.3300 -0.9461 -0.9500
C -0.1840 -1.3114 0.4844
C 0.8972 -1.0341 1.2159
C 2.1058 -0.3848 0.6368
N 2.3499 0.9832 1.2841
O 3.3916 1.5384 0.9761
O 1.5115 1.4256 2.0489
C 2.0406 -0.1843 -0.8448
C 0.9446 -0.4592 -1.5529
H -3.3270 -1.2955 -0.7184
H -3.9035 0.3451 -0.4475
H -2.8304 -0.4077 0.7411
H -1.8965 2.4369 -0.0964
H -0.8898 1.3277 0.8596
H -0.2118 2.1814 -0.5393
H -0.6966 -1.8074 -1.5184
H -1.0156 -1.8197 0.9547
H 0.9336 -1.3032 2.2623
H 3.0177 -0.9206 0.9048
H 2.9336 0.1938 -1.3216
H 0.9513 -0.2979 -2.6236

## CP(C)[C@@H]1C=C[C@@H]([N+](=O)[O-])C=C1, C8H12NO2P

Rotational constants (GHz): 2.045, 0.437, 0.414

24
CP(C)[C@@H]1C=C[C@@H]([N+](=O)[O-])C=C1
C 0.5362 -0.9075 3.0098
P 1.3580 0.1767 1.7745
C 0.1139 1.5199 1.6724
C 0.9811 -0.7612 0.1856
C 1.4686 0.0793 -0.9478
C 0.6613 0.6426 -1.8460
C -0.8229 0.4438 -1.8187
N -1.2624 0.1068 -3.2413
O -1.6635 -1.0180 -3.4774
O -1.1626 1.0111 -4.0556
C -1.2694 -0.6155 -0.8699
C -0.4449 -1.1563 0.0284
H 0.6737 -0.4667 3.9964
H -0.5315 -1.0272 2.8275
H 1.0137 -1.8874 3.0149
H -0.8931 1.1433 1.4894
H 0.1238 2.0650 2.6161
H 0.3898 2.2153 0.8809
H 1.6061 -1.6559 0.2703
H 2.5330 0.2706 -0.9979
H 1.0479 1.2773 -2.6313
H -1.3299 1.3948 -1.6424
H -2.2996 -0.9346 -0.9352
H -0.8270 -1.9162 0.6973

## CC(=O)[C@H]1C[C@H](C(N)=O)CO1, C7H11NO3

Rotational constants (GHz): 2.697, 0.652, 0.596

22
CC(=O)[C@H]1C[C@H](C(N)=O)CO1
C -2.4220 -1.8766 -0.0944
C -0.9770 -1.9376 0.3141
O -0.3556 -2.9737 0.3758
C -0.3135 -0.6153 0.7078
C 1.1826 -0.5612 0.3551
C 1.2822 0.5848 -0.6754
C 1.8271 1.8552 -0.0457
N 0.9889 2.4829 0.8209
O 2.9513 2.2558 -0.2801
C -0.1667 0.7137 -1.1325
O -0.9358 0.4879 0.0486
H -2.9954 -1.2924 0.6243
H -2.5104 -1.3629 -1.0514
H -2.8157 -2.8847 -0.1752
H -0.4960 -0.4896 1.7771
H 1.4950 -1.5106 -0.0724
H 1.7984 -0.3691 1.2297
H 1.9533 0.3367 -1.4927
H 0.0410 2.1698 0.9378
H 1.2983 3.3425 1.2351
H -0.4349 1.6928 -1.5209
H -0.3950 -0.0483 -1.8855

## CC(=O)[C@H]1C[C@@H](C(N)=O)CO1, C7H11NO3

Rotational constants (GHz): 2.142, 0.789, 0.674

22
CC(=O)[C@H]1C[C@@H](C(N)=O)CO1
C -1.7811 -1.6934 -1.8010
C -1.0095 -1.2128 -0.6085
O -0.1788 -1.9006 -0.0494
C -1.2798 0.2322 -0.1809
C -0.6272 0.6207 1.1429
C 0.6921 1.3124 0.7336
C 1.9785 0.7613 1.3242
N 2.0593 -0.5875 1.4293
O 2.8864 1.5053 1.6510
C 0.6878 1.1962 -0.8000
O -0.6835 1.0669 -1.1713
H -2.8345 -1.7784 -1.5297
H -1.4084 -2.6573 -2.1307
H -1.7112 -0.9564 -2.5997
H -2.3524 0.4213 -0.2106
H -0.4699 -0.2444 1.7816
H -1.2631 1.3230 1.6748
H 0.6689 2.3615 1.0141
H 2.9433 -0.9709 1.7089
H 1.3503 -1.1928 1.0455
H 1.0796 2.0765 -1.2995
H 1.2532 0.3171 -1.1244

## C=Cc1ccc2cccc(C(C)C)c2c1, C15H16

Rotational constants (GHz): 0.938, 0.448, 0.317

31
C=Cc1ccc2cccc(C(C)C)c2c1
C 2.5837 -3.6999 -1.6482
C 1.7923 -2.9665 -0.8584
C 1.2251 -1.6515 -1.1716
C 1.4346 -1.0170 -2.4237
C 0.8872 0.2078 -2.6776
C 0.1017 0.8812 -1.7065
C -0.4628 2.1477 -1.9801
C -1.2243 2.7772 -1.0331
C -1.4463 2.1682 0.2199
C -0.9129 0.9395 0.5369
C -1.1142 0.3221 1.9048
C -2.3212 0.8728 2.6551
C 0.1466 0.4980 2.7568
C -0.1187 0.2659 -0.4460
C 0.4623 -1.0087 -0.2205
H 2.9494 -4.6610 -1.3194
H 2.8881 -3.3692 -2.6308
H 1.5297 -3.3587 0.1179
H 2.0256 -1.5070 -3.1839
H 1.0446 0.6879 -3.6348
H -0.2860 2.6043 -2.9450
H -1.6615 3.7442 -1.2390
H -2.0558 2.6904 0.9428
H -1.2862 -0.7476 1.7632
H -3.2298 0.8118 2.0573
H -2.4751 0.3030 3.5710
H -2.1691 1.9136 2.9423
H 0.0346 -0.0033 3.7187
H 0.3184 1.5589 2.9435
H 1.0302 0.1003 2.2604
H 0.3098 -1.5044 0.7281